Computed positions (Å), relaxed molecules. Atoms in the order of the SMILES, hydrogens last

C=C[C@H](CN)O/C=C\[N+](=O)[O-]

Double bonds: C1=C2, C7=C8, N9=O10

Angles: C1–C2–C3 123°, C2–C3–C4 113°, C2–C3–O6 110°, C4–C3–O6 104°, C3–C4–N5 109°, C3–O6–C7 116°, O6–C7–C8 126°, C7–C8–N9 125°, C8–N9–O10 116°, C8–N9–O11 119°, O10–N9–O11 125°

atom x y z
C1 1.796 -2.314 -0.612
C2 0.660 -1.647 -0.810
C3 -0.040 -0.892 0.270
C4 -1.457 -1.370 0.507
N5 -2.053 -0.596 1.584
O6 -0.193 0.500 -0.108
C7 0.927 1.210 -0.140
C8 1.014 2.532 -0.346
N9 -0.107 3.405 -0.544
O10 0.162 4.587 -0.742
O11 -1.241 2.946 -0.501
H12 2.274 -2.330 0.359
H13 2.270 -2.868 -1.409
H14 0.189 -1.632 -1.786
H15 0.518 -0.932 1.207
H16 -1.410 -2.418 0.800
H17 -1.995 -1.311 -0.447
H18 -2.979 -0.941 1.794
H19 -2.153 0.368 1.292
H20 1.856 0.668 0.005
H21 1.961 3.038 -0.371

O=[N+]([O-])c1cccc(/C=C/CCl)c1

Double bonds: O1=N2, C9=C10
Aromatic bonds: C4:C5, C4:C13, C5:C6, C6:C7, C7:C8, C8:C13

Angles: O1–N2–O3 125°, O1–N2–C4 117°, O3–N2–C4 118°, N2–C4–C5 119°, N2–C4–C13 118°, C5–C4–C13 123°, C4–C5–C6 118°, C5–C6–C7 120°, C6–C7–C8 121°, C7–C8–C9 119°, C7–C8–C13 118°, C9–C8–C13 122°, C8–C9–C10 126°, C9–C10–C11 123°, C10–C11–Cl12 110°, C4–C13–C8 119°

atom x y z
O1 -2.638 -3.553 0.148
N2 -2.250 -2.470 0.558
O3 -2.655 -1.921 1.572
C4 -1.217 -1.777 -0.228
C5 -0.793 -2.350 -1.419
C6 0.167 -1.673 -2.156
C7 0.680 -0.464 -1.698
C8 0.254 0.096 -0.489
C9 0.847 1.360 -0.039
C10 0.708 1.902 1.175
C11 1.347 3.189 1.553
Cl12 2.543 2.929 2.867
C13 -0.723 -0.577 0.248
H14 -1.214 -3.288 -1.743
H15 0.517 -2.087 -3.091
H16 1.430 0.054 -2.280
H17 1.465 1.872 -0.768
H18 0.133 1.408 1.949
H19 0.627 3.901 1.946
H20 1.883 3.633 0.719
H21 -1.113 -0.185 1.174

N[C@H]1CCC=C1C(F)(F)F

Double bond: C5=C6

Angles: N1–C2–C3 111°, N1–C2–C6 118°, C3–C2–C6 101°, C2–C3–C4 106°, C3–C4–C5 103°, C4–C5–C6 111°, C2–C6–C5 113°, C2–C6–C7 122°, C5–C6–C7 125°, C6–C7–F8 113°, C6–C7–F9 111°, C6–C7–F10 112°, F8–C7–F9 107°, F8–C7–F10 107°, F9–C7–F10 106°

atom x y z
N1 -1.312 -0.807 -1.431
C2 -0.072 -0.267 -0.898
C3 0.006 1.255 -1.097
C4 0.838 1.796 0.075
C5 0.675 0.731 1.123
C6 0.179 -0.388 0.595
C7 -0.042 -1.657 1.335
F8 0.457 -1.629 2.574
F9 0.528 -2.693 0.696
F10 -1.348 -1.954 1.447
H11 -2.099 -0.482 -0.883
H12 -1.318 -1.817 -1.382
H13 0.744 -0.766 -1.429
H14 -1.011 1.645 -1.031
H15 0.399 1.522 -2.075
H16 0.510 2.777 0.415
H17 1.895 1.888 -0.189
H18 0.969 0.847 2.156